## Conformers, calculated (gas phase, atoms numbered as in the SMILES, hydrogens last, machine-learned potential, ±0.4 kJ/mol)

### O=C(O)c1ccc(C(F)F)c2c1SCCC2

{"conformer": "1", "shape": "O1-C2-O3-H17 -1°; O1-C2-C4-C5 166°; C6-C7-C8-F9 -3°", "energy_above_the_lowest_kj_per_mol": 0.0}
{"conformer": "2", "shape": "O1-C2-O3-H17 1°; O1-C2-C4-C5 -154°; C6-C7-C8-F9 -126°", "energy_above_the_lowest_kj_per_mol": 3.5}
{"conformer": "3", "shape": "O1-C2-O3-H17 -3°; O1-C2-C4-C5 -30°; C6-C7-C8-F9 14°", "energy_above_the_lowest_kj_per_mol": 6.5}
{"conformer": "4", "shape": "O1-C2-O3-H17 -3°; O1-C2-C4-C5 -31°; C6-C7-C8-F9 -4°", "energy_above_the_lowest_kj_per_mol": 6.7}
{"conformer": "5", "shape": "O1-C2-O3-H17 -175°; O1-C2-C4-C5 -31°; C6-C7-C8-F9 -126°", "energy_above_the_lowest_kj_per_mol": 15.4}

### O=C(O)c1ccc(/C=C/n2cc(CO)cn2)cc1

{"conformer": "1", "shape": "O1-C2-O3-H19 0°; O1-C2-C4-C5 -1°; C6-C7-C8-C9 12°; C8-C9-N10-C11 -179°; C11-C12-C13-O14 60°", "energy_above_the_lowest_kj_per_mol": 0.0}
{"conformer": "2", "shape": "O1-C2-O3-H19 0°; O1-C2-C4-C5 179°; C6-C7-C8-C9 12°; C8-C9-N10-C11 -179°; C11-C12-C13-O14 60°", "energy_above_the_lowest_kj_per_mol": 0.3}
{"conformer": "3", "shape": "O1-C2-O3-H19 0°; O1-C2-C4-C5 179°; C6-C7-C8-C9 -11°; C8-C9-N10-C11 -3°; C11-C12-C13-O14 -56°", "energy_above_the_lowest_kj_per_mol": 2.0}
{"conformer": "4", "shape": "O1-C2-O3-H19 0°; O1-C2-C4-C5 0°; C6-C7-C8-C9 -4°; C8-C9-N10-C11 180°; C11-C12-C13-O14 -2°", "energy_above_the_lowest_kj_per_mol": 2.2}
{"conformer": "5", "shape": "O1-C2-O3-H19 0°; O1-C2-C4-C5 180°; C6-C7-C8-C9 14°; C8-C9-N10-C11 5°; C11-C12-C13-O14 4°", "energy_above_the_lowest_kj_per_mol": 3.6}

### O=C(O)c1ccc(CCCC2CCC2)cc1

{"conformer": "1", "shape": "O1-C2-O3-H17 0°; O1-C2-C4-C5 -180°; C6-C7-C8-C9 75°; C7-C8-C9-C10 63°; C8-C9-C10-C11 -178°", "energy_above_the_lowest_kj_per_mol": 0.0}
{"conformer": "2", "shape": "O1-C2-O3-H17 0°; O1-C2-C4-C5 0°; C6-C7-C8-C9 -69°; C7-C8-C9-C10 -61°; C8-C9-C10-C11 179°", "energy_above_the_lowest_kj_per_mol": 0.1}
{"conformer": "3", "shape": "O1-C2-O3-H17 0°; O1-C2-C4-C5 0°; C6-C7-C8-C9 -73°; C7-C8-C9-C10 -64°; C8-C9-C10-C11 -177°", "energy_above_the_lowest_kj_per_mol": 0.4}
{"conformer": "4", "shape": "O1-C2-O3-H17 0°; O1-C2-C4-C5 -180°; C6-C7-C8-C9 -88°; C7-C8-C9-C10 179°; C8-C9-C10-C11 180°", "energy_above_the_lowest_kj_per_mol": 0.5}
{"conformer": "5", "shape": "O1-C2-O3-H17 0°; O1-C2-C4-C5 0°; C6-C7-C8-C9 70°; C7-C8-C9-C10 60°; C8-C9-C10-C11 64°", "energy_above_the_lowest_kj_per_mol": 1.2}

### O=C(O)c1ccc(Cc2ncns2)c(OC(F)(F)F)n1

{"conformer": "1", "shape": "O1-C2-O3-H21 180°; O1-C2-C4-C5 1°; C6-C7-C8-C9 93°; C7-C8-C9-N10 -85°; C7-C14-O15-C16 176°; hydrogen bond O3-H···N20 2.02 Å", "energy_above_the_lowest_kj_per_mol": 0.0}
{"conformer": "2", "shape": "O1-C2-O3-H21 180°; O1-C2-C4-C5 1°; C6-C7-C8-C9 93°; C7-C8-C9-N10 -70°; C7-C14-O15-C16 178°; hydrogen bond O3-H···N20 2.02 Å", "energy_above_the_lowest_kj_per_mol": 0.4}
{"conformer": "3", "shape": "O1-C2-O3-H21 180°; O1-C2-C4-C5 0°; C6-C7-C8-C9 7°; C7-C8-C9-N10 -75°; C7-C14-O15-C16 -180°; hydrogen bond O3-H···N20 2.02 Å", "energy_above_the_lowest_kj_per_mol": 3.2}

### O=C(O)c1ccc(Cl)cc1Cl

{"conformer": "1", "shape": "O1-C2-O3-H12 0°; O1-C2-C4-C5 179°", "energy_above_the_lowest_kj_per_mol": 0.0}
{"conformer": "2", "shape": "O1-C2-O3-H12 -179°; O1-C2-C4-C5 -3°", "energy_above_the_lowest_kj_per_mol": 9.0}

### O=C(O)c1ccc(F)cc1C[C@]12CNCN[C@H]1CCCCO2

{"conformer": "1", "shape": "O1-C2-O3-H23 0°; O1-C2-C4-C5 -159°; C9-C10-C11-C12 -84°; C10-C11-C12-C13 -66°; C11 on C12 axial; O22 on C12 equatorial; C18 on C17 axial; hydrogen bond N14-H···O1 2.08 Å", "energy_above_the_lowest_kj_per_mol": 0.0}
{"conformer": "2", "shape": "O1-C2-O3-H23 1°; O1-C2-C4-C5 -155°; C9-C10-C11-C12 -93°; C10-C11-C12-C13 45°; C11 on C12 axial; O22 on C12 equatorial; C18 on C17 axial", "energy_above_the_lowest_kj_per_mol": 4.9}
{"conformer": "3", "shape": "O1-C2-O3-H23 4°; O1-C2-C4-C5 31°; C9-C10-C11-C12 -96°; C10-C11-C12-C13 -161°; C11 on C12 axial; O22 on C12 equatorial; C18 on C17 axial", "energy_above_the_lowest_kj_per_mol": 5.5}
{"conformer": "4", "shape": "O1-C2-O3-H23 0°; O1-C2-C4-C5 -146°; C9-C10-C11-C12 -74°; C10-C11-C12-C13 -40°; C11 on C12 axial; O22 on C12 equatorial; C18 on C17 axial", "energy_above_the_lowest_kj_per_mol": 14.6}
{"conformer": "5", "shape": "O1-C2-O3-H23 3°; O1-C2-C4-C5 33°; C9-C10-C11-C12 -76°; C10-C11-C12-C13 -46°; C11 on C12 axial; O22 on C12 equatorial; C18 on C17 axial", "energy_above_the_lowest_kj_per_mol": 18.9}